Bond dissociation enthalpies (calculated, isolated molecules, 298.15 K, ±1.8 kJ/mol):

CC(=O)CS(C)=O:

bond,radicals formed,bond dissociation enthalpy (kJ/mol)
C-C,[CH3] (methyl radical) + CS(=O)C[C]=O,363
C-C,C[C]=O (acetyl radical) + [CH2]S(C)=O,349
C-S,[CH2]C(C)=O + C[S]=O,203
C-S,CC(=O)C[S]=O + [CH3] (methyl radical),233
C-H,[CH2]C(=O)CS(C)=O + [H] (hydrogen atom),402
C-H,CC(=O)[CH]S(C)=O + [H] (hydrogen atom),396
C-H,[CH2]S(=O)CC(C)=O + [H] (hydrogen atom),426

C=CC1CCOS1:

bond,radicals formed,bond dissociation enthalpy (kJ/mol)
C-C,[CH]=C (vinyl radical) + [CH]1CCOS1,385
C-H,[CH]=CC1CCOS1 + [H] (hydrogen atom),467
C-H,C=[C]C1CCOS1 + [H] (hydrogen atom),452
C-H,C=C[C]1CCOS1 + [H] (hydrogen atom),331
C-H,C=CC1[CH]COS1 + [H] (hydrogen atom),414
C-H,C=CC1C[CH]OS1 + [H] (hydrogen atom),399

C#CCC1CC=CCC1:

bond,radicals formed,bond dissociation enthalpy (kJ/mol)
C-C,[C]#C + [CH2]C1CC=CCC1,526
C-C,C#C[CH2] + [CH]1CC=CCC1,328
C-H,[C]#CCC1CC=CCC1 + [H] (hydrogen atom),557
C-H,C#C[CH]C1CC=CCC1 + [H] (hydrogen atom),375
C-H,C#CC[C]1CC=CCC1 + [H] (hydrogen atom),411
C-H,C#CCC1[CH]C=CCC1 + [H] (hydrogen atom),354
C-H,C#CCC1C[C]=CCC1 + [H] (hydrogen atom),458
C-H,C#CCC1CC=[C]CC1 + [H] (hydrogen atom),458
C-H,C#CCC1C[CH]C=CC1 + [H] (hydrogen atom),352
C-H,C#CCC1[CH]CC=CC1 + [H] (hydrogen atom),415

C=CC=NCN:

bond,radicals formed,bond dissociation enthalpy (kJ/mol)
C-C,[CH]=C (vinyl radical) + [CH]=NCN,435
C-N,C=CC=[N] + [CH2]N,302
C-N,[CH2]N=CC=C + [NH2] (amino radical),298
C-H,[CH]=CC=NCN + [H] (hydrogen atom),468
C-H,C=[C]C=NCN + [H] (hydrogen atom),441
C-H,C=C[C]=NCN + [H] (hydrogen atom),410
C-H,C=CC=N[CH]N + [H] (hydrogen atom),296
N-H,C=CC=NC[NH] + [H] (hydrogen atom),424